Isomers, calculated (isolated molecules, 298.15 K)

**C11H12FNO2 (±0.011 eV)**

isomer,enthalpy above the lowest of these (eV)
O=C1N[C@@H](c2ccc(F)cc2)[C@H]1CCO,0.016
O=C1N[C@@H](c2ccc(F)cc2)[C@@H]1CCO,0.000

**C5H5F3N2S (±0.02 eV)**

isomer,enthalpy above the lowest of these (eV)
CSc1cc(C(F)(F)F)n[nH]1,0.000
C#CCNC(=S)NC(F)(F)F,0.983

**C8H16N2O5S2 (±0.012 eV)**

isomer,enthalpy above the lowest of these (eV)
NS(=O)(=O)[C@@H]1CCS[C@@H](C[C@@H](O)[N+](=O)[O-])CC1,0.041
NS(=O)(=O)[C@@H]1CCS[C@@H](C[C@H](O)[N+](=O)[O-])CC1,0.000
NS(=O)(=O)[C@@H]1CCS[C@H](C[C@@H](O)[N+](=O)[O-])CC1,0.048
NS(=O)(=O)[C@@H]1CCS[C@H](C[C@H](O)[N+](=O)[O-])CC1,0.022

**C9H22OSi2 (±0.01 eV)**

isomer,enthalpy above the lowest of these (eV)
C[Si](C)(C)/C=C\OC[Si](C)(C)C,0.068
C[Si](C)(C)/C=C/OC[Si](C)(C)C,0.000

**C11H19FO (±0.01 eV)**

isomer,enthalpy above the lowest of these (eV)
C=C[C@@H]1CC[C@@H](CCO)C[C@@H](F)C1,0.013
C=C[C@@H]1CC[C@@H](CCO)C[C@H](F)C1,0.006
C=C[C@@H]1CC[C@H](CCO)C[C@H](F)C1,0.014
C=C[C@@H]1CC[C@H](CCO)C[C@@H](F)C1,0.000

**C7H13N3O3 (±0.02 eV)**

isomer,enthalpy above the lowest of these (eV)
CCOc1c[nH]c(O[C@@H](N)CO)n1,2.131
COC(=O)N1CCN(C(N)=O)CC1,0.642
CC(=O)CNC(=O)NCNC(C)=O,0.300
CC(=O)NN1CCC([N+](=O)[O-])CC1,4.577
CC(=O)NCNC(=O)CNC(C)=O,0.000

**C19H33N2OPSi (±0.015 eV)**

isomer,enthalpy above the lowest of these (eV)
CP(C)[C@@]12C[C@@H]([Si](C)(C)C)[C@@](C)(CCc3cc(O)ccn3)[C@@H]1CN2,0.033
CP(C)[C@@]12C[C@H]([Si](C)(C)C)[C@@](C)(CCc3cc(O)ccn3)[C@@H]1CN2,0.134
CP(C)[C@@]12C[C@@H]([Si](C)(C)C)[C@](C)(CCc3cc(O)ccn3)[C@@H]1CN2,0.000
CP(C)[C@@]12C[C@@H]([Si](C)(C)C)[C@@](C)(CCc3cc(O)ccn3)[C@H]1CN2,1.488

**C11H13ClFN3OS (±0.012 eV)**

isomer,enthalpy above the lowest of these (eV)
NC(=O)c1cc(F)cnc1[C@@H](Cl)[C@H]1CCSCN1,0.043
NC(=O)c1cc(F)cnc1[C@@H](Cl)[C@@H]1CCSCN1,0.000